## Bond strengths of CSc1ccc(N)c(NC(C)=O)c1 (calculated, gas phase, 298.15 K, ±2 kJ/mol)

bond: radicals formed | bond dissociation enthalpy (kJ/mol)
C-S: [CH3] (methyl radical) + CC(=O)Nc1cc([S])ccc1N | 264
C-S: C[S] + CC(=O)Nc1c[c]ccc1N | 364
C-N: CSc1cc[c]c(NC(C)=O)c1 + [NH2] (amino radical) | 440
C-N: CSc1c[c]c(N)cc1 + CC([NH])=O | 466
C-N: CSc1ccc(N)c([NH])c1 + C[C]=O (acetyl radical) | 325
C-C: CSc1ccc(N)c(N[C]=O)c1 + [CH3] (methyl radical) | 372
C-H: [CH2]Sc1ccc(N)c(NC(C)=O)c1 + [H] (hydrogen atom) | 395
C-H: CSc1[c]cc(N)c(NC(C)=O)c1 + [H] (hydrogen atom) | 472
C-H: CSc1c[c]c(N)c(NC(C)=O)c1 + [H] (hydrogen atom) | 473
N-H: CSc1ccc([NH])c(NC(C)=O)c1 + [H] (hydrogen atom) | 340
N-H: CSc1ccc(N)c([N]C(C)=O)c1 + [H] (hydrogen atom) | 370
C-H: [CH2]C(=O)Nc1cc(SC)ccc1N + [H] (hydrogen atom) | 410
C-H: CSc1[c]c(NC(C)=O)c(N)cc1 + [H] (hydrogen atom) | 473